Tautomeric equilibria (calculated, gas phase, 298.15 K, ±0.5 kcal/mol)

tautomer A: tautomer B | ΔH (A to B) (kcal/mol) | ΔG (A to B) (kcal/mol) | B at equilibrium (%)
C=C(O)OCSCCO: CC(=O)OCSCCO | -26.2 | -27.4 | >99
C=C(O)N(C)CC1CCC1: CC(=O)N(C)CC1CCC1 | -23.9 | -24.8 | >99
CSc1cc(C)n[nH]1: CSc1cc(C)[nH]n1 | -1.3 | -1.6 | 93
C=C(O)CCC(=C(O)O)C(C)C: CC(=O)CCC(C(=O)O)C(C)C | -35.4 | -36.7 | >99
CC(O)=CCC(C(=O)O)C(C)C: CC(=O)CCC(C(=O)O)C(C)C | -10.3 | -11.5 | >99
CC(=O)CCC(=C(O)O)C(C)C: CC(=O)CCC(C(=O)O)C(C)C | -20.5 | -21.3 | >99
C=C(O)CCC(C(=O)O)C(C)C: CC(=O)CCC(C(=O)O)C(C)C | -12.3 | -12.8 | >99
CC(C)CN=C(O)OCS: CC(C)CNC(=O)OCS | -21.3 | -21.3 | >99
NC(O)=COc1cccc(-c2ccccc2)c1: NC(=O)COc1cccc(-c2ccccc2)c1 | -25.1 | -24.9 | >99
N=C(O)COc1cccc(-c2ccccc2)c1: NC(=O)COc1cccc(-c2ccccc2)c1 | -12.5 | -12.3 | >99
C=C(O)c1cccc(C(=O)OCSC)c1: CSCOC(=O)c1cccc(C(C)=O)c1 | -12.4 | -12.7 | >99